Conformers, computed (isolated molecules, atoms numbered as in the SMILES, hydrogens last, ±0.4 kJ/mol)

C[Si](C)(C)CC1(OCc2ccc3ncncc3c2)COCOC1

conformer,shape,ΔE (kJ/mol)
1,C1-Si2-C5-C6 177°; Si2-C5-C6-O7 51°; C5-C6-O7-C8 63°; C6-O7-C8-C9 177°; O7-C8-C9-C10 -54°; C5 on C6 axial; O7 on C6 equatorial,0.0
2,C1-Si2-C5-C6 72°; Si2-C5-C6-O7 63°; C5-C6-O7-C8 -178°; C6-O7-C8-C9 -179°; O7-C8-C9-C10 -172°; C5 on C6 equatorial; O7 on C6 axial,0.5
3,C1-Si2-C5-C6 62°; Si2-C5-C6-O7 49°; C5-C6-O7-C8 65°; C6-O7-C8-C9 89°; O7-C8-C9-C10 46°; C5 on C6 axial; O7 on C6 equatorial,1.4
4,C1-Si2-C5-C6 -180°; Si2-C5-C6-O7 50°; C5-C6-O7-C8 69°; C6-O7-C8-C9 106°; O7-C8-C9-C10 -173°; C5 on C6 equatorial; O7 on C6 axial,2.2
5,C1-Si2-C5-C6 42°; Si2-C5-C6-O7 -64°; C5-C6-O7-C8 -55°; C6-O7-C8-C9 -170°; O7-C8-C9-C10 -65°; C5 on C6 axial; O7 on C6 equatorial,2.3

N#Cc1ccc(C[C@H](F)Cl)cc1

conformer,shape,ΔE (kJ/mol)
1,C5-C6-C7-C8 -95°; C6-C7-C8-F9 -64°,0.0
2,C5-C6-C7-C8 -96°; C6-C7-C8-F9 -172°,0.2

COc1cnc(C(C)(C)C/C(O)=N/O)nn1

conformer,shape,ΔE (kJ/mol)
1,C1-O2-C3-C4 179°; N5-C6-C7-C8 49°; C6-C7-C10-C11 77°; C7-C10-C11-O12 -73°; C10-C11-O12-H29 9°; hydrogen bond O12-H···N15 1.77 Å,0.0
2,C1-O2-C3-C4 180°; N5-C6-C7-C8 4°; C6-C7-C10-C11 -69°; C7-C10-C11-O12 62°; C10-C11-O12-H29 -179°; hydrogen bond O12-H···O14 1.94 Å,0.3
3,C1-O2-C3-C4 -179°; N5-C6-C7-C8 57°; C6-C7-C10-C11 -65°; C7-C10-C11-O12 -90°; C10-C11-O12-H29 178°; hydrogen bond O12-H···O14 1.94 Å,0.6
4,C1-O2-C3-C4 -180°; N5-C6-C7-C8 176°; C6-C7-C10-C11 -63°; C7-C10-C11-O12 -88°; C10-C11-O12-H29 178°; hydrogen bond O12-H···O14 1.94 Å,0.6
5,C1-O2-C3-C4 180°; N5-C6-C7-C8 130°; C6-C7-C10-C11 63°; C7-C10-C11-O12 91°; C10-C11-O12-H29 -179°; hydrogen bond O12-H···O14 1.94 Å,4.3

CN(c1ccns1)[C@]12N[C@H](NN)C[C@H]1NC[C@H]2C(N)=O

conformer,shape,ΔE (kJ/mol)
1,C1-N2-C3-C4 -9°; C1-N2-C8-N9 172°; N9-C10-N11-N12 68°; C10-N11-N12-H29 161°; C16-C17-C18-N19 -136°; hydrogen bond N9-H···O20 2.09 Å,0.0
2,C1-N2-C3-C4 -1°; C1-N2-C8-N9 -25°; N9-C10-N11-N12 71°; C10-N11-N12-H29 83°; C16-C17-C18-N19 -29°,23.0
3,C1-N2-C3-C4 -120°; C1-N2-C8-N9 -63°; N9-C10-N11-N12 -178°; C10-N11-N12-H29 -84°; C16-C17-C18-N19 -104°; hydrogen bond N9-H···O20 2.01 Å,27.8
4,C1-N2-C3-C4 49°; C1-N2-C8-N9 -55°; N9-C10-N11-N12 50°; C10-N11-N12-H29 -26°; C16-C17-C18-N19 -109°; hydrogen bond N9-H···O20 1.93 Å; hydrogen bond N12-H···N9 2.28 Å,27.9
5,C1-N2-C3-C4 -48°; C1-N2-C8-N9 -71°; N9-C10-N11-N12 -51°; C10-N11-N12-H29 -141°; C16-C17-C18-N19 102°; hydrogen bond N19-H···N9 1.91 Å,38.2

CC#CCOC[C@H]1CO1

conformer,shape,ΔE (kJ/mol)
1,C3-C4-O5-C6 66°; C4-O5-C6-C7 73°; O5-C6-C7-C8 -154°,0.0
2,C3-C4-O5-C6 -67°; C4-O5-C6-C7 -91°; O5-C6-C7-C8 -22°,1.3
3,C3-C4-O5-C6 64°; C4-O5-C6-C7 175°; O5-C6-C7-C8 93°,1.6
4,C3-C4-O5-C6 64°; C4-O5-C6-C7 177°; O5-C6-C7-C8 -155°,1.8
5,C3-C4-O5-C6 -67°; C4-O5-C6-C7 174°; O5-C6-C7-C8 95°,2.1

CSCOC(=O)OCc1ccc(N)cc1

conformer,shape,ΔE (kJ/mol)
1,C1-S2-C3-O4 70°; S2-C3-O4-C5 83°; C3-O4-C5-O6 6°; O4-C5-O7-C8 -175°; C5-O7-C8-C9 81°,0.0
2,C1-S2-C3-O4 -69°; S2-C3-O4-C5 178°; C3-O4-C5-O6 1°; O4-C5-O7-C8 176°; C5-O7-C8-C9 -83°,4.3
3,C1-S2-C3-O4 69°; S2-C3-O4-C5 180°; C3-O4-C5-O6 -1°; O4-C5-O7-C8 176°; C5-O7-C8-C9 -82°,4.4
4,C1-S2-C3-O4 -67°; S2-C3-O4-C5 -141°; C3-O4-C5-O6 -1°; O4-C5-O7-C8 176°; C5-O7-C8-C9 -83°,5.7